# Conformers, computed (gas phase, atoms numbered as in the SMILES, hydrogens last, from a machine-learned potential, ±0.1 kcal/mol)

## CSC[C@@H](O)C=O

conformer,shape,energy above the lowest (kcal/mol)
1,C1-S2-C3-C4 81°; S2-C3-C4-O5 -70°; C3-C4-O5-H14 134°; C3-C4-C6-O7 -133°; hydrogen bond O5-H···O7 2.04 Å,0.00
2,C1-S2-C3-C4 -78°; S2-C3-C4-O5 167°; C3-C4-O5-H14 125°; C3-C4-C6-O7 -124°; hydrogen bond O5-H···O7 2.02 Å,0.05
3,C1-S2-C3-C4 -75°; S2-C3-C4-O5 70°; C3-C4-O5-H14 125°; C3-C4-C6-O7 -123°; hydrogen bond O5-H···O7 2.03 Å,0.45
4,C1-S2-C3-C4 -68°; S2-C3-C4-O5 -43°; C3-C4-O5-H14 30°; C3-C4-C6-O7 42°,0.73
5,C1-S2-C3-C4 -179°; S2-C3-C4-O5 169°; C3-C4-O5-H14 124°; C3-C4-C6-O7 -122°; hydrogen bond O5-H···O7 2.02 Å,0.97

15
CSC[C@@H](O)C=O conformer 1, 0.00 kcal/mol
C -2.08 -0.62 0.72
S -0.97 0.71 1.23
C 0.64 -0.08 0.98
C 1.15 -0.07 -0.45
O 0.40 -0.92 -1.27
C 1.14 1.33 -1.02
O 0.69 1.57 -2.11
H -3.09 -0.25 0.89
H -1.91 -1.50 1.32
H -1.95 -0.86 -0.33
H 0.61 -1.10 1.35
H 1.34 0.48 1.61
H 2.20 -0.39 -0.44
H 0.20 -0.41 -2.07
H 1.60 2.12 -0.41

15
CSC[C@@H](O)C=O conformer 2, 0.05 kcal/mol
C 0.59 -2.38 0.12
S 0.20 -1.31 -1.27
C 0.73 0.27 -0.59
C -0.26 0.88 0.40
O 0.35 1.94 1.09
C -1.50 1.37 -0.32
O -1.86 2.52 -0.22
H 1.66 -2.34 0.34
H 0.03 -2.11 1.01
H 0.32 -3.39 -0.17
H 0.89 0.95 -1.43
H 1.69 0.15 -0.09
H -0.58 0.11 1.11
H -0.23 2.71 0.95
H -2.04 0.64 -0.93

15
CSC[C@@H](O)C=O conformer 3, 0.45 kcal/mol
C -1.55 -0.68 -1.79
S -1.08 1.02 -1.43
C 0.42 0.78 -0.47
C 0.20 0.30 0.96
O -0.26 -1.03 0.99
C 1.48 0.42 1.74
O 1.99 -0.52 2.30
H -2.40 -0.62 -2.47
H -0.73 -1.20 -2.29
H -1.83 -1.21 -0.89
H 1.08 0.09 -0.99
H 0.90 1.76 -0.45
H -0.54 0.96 1.43
H 0.36 -1.51 1.56
H 1.94 1.42 1.79

15
CSC[C@@H](O)C=O conformer 4, 0.73 kcal/mol
C -0.84 1.80 -0.13
S -1.18 0.49 -1.33
C -0.81 -0.98 -0.35
C 0.68 -1.14 -0.03
O 1.52 -0.87 -1.11
C 1.08 -0.32 1.19
O 0.41 -0.24 2.19
H -1.20 2.72 -0.58
H 0.23 1.91 0.06
H -1.36 1.62 0.80
H -1.14 -1.81 -0.98
H -1.38 -0.98 0.57
H 0.85 -2.19 0.26
H 1.07 -0.21 -1.65
H 2.06 0.19 1.10

## C#C[C@@H]1CCC(=O)[C@H](C(F)(F)F)C1

conformer,shape,energy above the lowest (kcal/mol)
1,C6-C8-C9-F10 -63°,0.00
2,C6-C8-C9-F10 -54°,2.96
3,C6-C8-C9-F10 63°,3.64